Heats of reaction, calculated (gas phase, 298.15 K, from a machine-learned potential, ±0.9 kcal/mol)

reaction: type | ΔH (kcal/mol) | Gibbs energy of reaction (kcal/mol)
- N#CC(Cl)c1ccc(Oc2ccccc2)cc1 + hydrogen chloride, Cl -> N#CCc1ccc(Oc2ccccc2)cc1 + chlorine, ClCl: reverse of the chlorination of a saturated carbon | 23.6 | 22.8
- 2-propanol, CC(C)O + propionic acid, CCC(=O)O -> CC(O)CCC(=O)O + methane, C: reverse of the exchange of groups with methane | -3.6 | -0.7
- formaldehyde, C=O + CCNS(=O)(=O)c1cccc(C2CC2)c1 -> O=CCNS(=O)(=O)c1cccc(C2CC2)c1 + methane, C: reverse of the exchange of groups with methane | -8.9 | -7.2